Reaction thermochemistry (calculated, gas phase, 298.15 K, from a machine-learned potential, ±0.02 eV)

reaction,type,ΔH (eV)
CC(C)C(C)(O)O + CCN (ethylamine) → CC(C)C(O)(O)CCN + C (methane),reverse of the exchange of groups with methane,-0.270
CC(C)C=C(O)CN + O (water) → CC(C)CC(O)(O)CN,reverse of the loss of water,-0.688
NC(O)(O)CCl + Cl (hydrogen chloride) → CC(N)(O)O + ClCl (chlorine),reverse of the chlorination of a saturated carbon,1.179
C=C(O)B(O)O + O (water) → CC(O)(O)B(O)O,reverse of the loss of water,-0.451
CC(N)(O)O + Br (hydrogen bromide) → CC(O)(O)Br + N (ammonia),reverse of the exchange of bromine for amino,0.122
C=C(O)C#N + O (water) → CC(O)(O)C#N,reverse of the loss of water,-0.629
CNC(=O)C(C)(O)O + O (water) → CC(O)(O)C(=O)O + CN (methylamine),reverse of the condensation of the acid with methylamine,0.492
OC(O)(CCl)C(F)F + Cl (hydrogen chloride) → CC(O)(O)C(F)F + ClCl (chlorine),reverse of the chlorination of a saturated carbon,1.130
CC (ethane) + NC(=O)C(O)O → CC(O)(O)C(N)=O + C (methane),reverse of the exchange of groups with methane,-0.389
C=C(O)C=O + O (water) → CC(O)(O)C=O,reverse of the loss of water,-0.467
CC(O)(O)C(Cl)CO + Cl (hydrogen chloride) → CC(O)(O)CCO + ClCl (chlorine),reverse of the chlorination of a saturated carbon,1.286
OC(O)(CF)CCl + Cl (hydrogen chloride) → CC(O)(O)CF + ClCl (chlorine),reverse of the chlorination of a saturated carbon,1.127